Computed reaction energies (gas phase, 298.15 K, ±3 kJ/mol):

reaction                                                                                ΔH (kJ/mol)  ΔG (kJ/mol)  log10 K
Oc1ccc(Br)cc1 + nitric acid, O[N+](=O)[O-] -> O=[N+]([O-])c1cc(O)ccc1Br + water, O      -97.0        -91.3        16.0
Oc1ccc(Br)cc1 + hydrogen chloride, Cl -> Oc1ccc(Cl)cc1 + hydrogen bromide, Br           4.7          4.7          -0.8
Oc1ccc(Br)cc1 + chlorine, ClCl -> Oc1ccc(Br)cc1Cl + hydrogen chloride, Cl               -125.9       -123.1       21.6
Oc1ccc(Br)cc1 + chlorine, ClCl -> Oc1ccc(Br)c(Cl)c1 + hydrogen chloride, Cl             -113.6       -111.2       19.5
Oc1ccc(Cl)cc1 + nitric acid, O[N+](=O)[O-] -> O=[N+]([O-])c1cc(O)ccc1Cl + water, O      -96.7        -91.1        16.0
Oc1ccc(Cl)cc1 + nitric acid, O[N+](=O)[O-] -> O=[N+]([O-])c1cc(Cl)ccc1O + water, O      -135.3       -127.1       22.3
Oc1ccc(Cl)cc1 + chlorine, ClCl -> Oc1ccc(Cl)cc1Cl + hydrogen chloride, Cl               -125.7       -122.9       21.5
Oc1ccc(Cl)cc1 + chlorine, ClCl -> Oc1ccc(Cl)c(Cl)c1 + hydrogen chloride, Cl             -113.4       -111.1       19.5
Oc1ccc(F)cc1 + chlorine, ClCl -> Oc1ccc(F)cc1Cl + hydrogen chloride, Cl                 -125.6       -122.8       21.5
Oc1ccc(F)cc1 + nitric acid, O[N+](=O)[O-] -> O=[N+]([O-])c1cc(F)ccc1O + water, O        -135.7       -127.5       22.3
Oc1ccc(F)cc1 + chlorine, ClCl -> Oc1ccc(F)c(Cl)c1 + hydrogen chloride, Cl               -111.0       -109.0       19.1
Oc1ccc(F)cc1 + nitric acid, O[N+](=O)[O-] -> O=[N+]([O-])c1cc(O)ccc1F + water, O        -97.2        -91.6        16.0
Oc1ccc(O)cc1 + chlorine, ClCl -> Oc1ccc(O)c(Cl)c1 + hydrogen chloride, Cl               -127.8       -126.6       22.2
Oc1ccc(O)cc1 + nitric acid, O[N+](=O)[O-] -> O=[N+]([O-])c1cc(O)ccc1O + water, O        -141.4       -134.4       23.5
Sc1ccc(Br)cc1 + chlorine, ClCl -> Sc1ccc(Br)cc1Cl + hydrogen chloride, Cl               -120.4       -117.3       20.5
Sc1ccc(Br)cc1 + chlorine, ClCl -> Sc1ccc(Br)c(Cl)c1 + hydrogen chloride, Cl             -113.3       -110.7       19.4
Sc1ccc(Br)cc1 + hydrogen chloride, Cl -> Sc1ccc(Cl)cc1 + hydrogen bromide, Br           4.6          4.1          -0.7
Sc1ccc(Br)cc1 + nitric acid, O[N+](=O)[O-] -> O=[N+]([O-])c1cc(Br)ccc1S + water, O      -108.6       -100.3       17.6
Sc1ccc(Cl)cc1 + nitric acid, O[N+](=O)[O-] -> O=[N+]([O-])c1cc(Cl)ccc1S + water, O      -108.6       -99.9        17.5
Sc1ccc(Cl)cc1 + chlorine, ClCl -> Sc1ccc(Cl)cc1Cl + hydrogen chloride, Cl               -120.2       -116.8       20.5
Sc1ccc(Cl)cc1 + nitric acid, O[N+](=O)[O-] -> O=[N+]([O-])c1cc(S)ccc1Cl + water, O      -95.2        -88.8        15.6
Sc1ccc(Cl)cc1 + chlorine, ClCl -> Sc1ccc(Cl)c(Cl)c1 + hydrogen chloride, Cl             -113.1       -110.3       19.3
C#Cc1cccc(O)c1 + chlorine, ClCl -> C#Cc1ccc(Cl)c(O)c1 + hydrogen chloride, Cl           -126.9       -124.1       21.7
C#Cc1cccc(O)c1 + hydrogen, [H][H] -> C=Cc1cccc(O)c1                                     -171.3       -135.0       23.6
C#Cc1cccc(O)c1 + chlorine, ClCl -> C#Cc1cc(O)ccc1Cl + hydrogen chloride, Cl             -115.8       -113.8       19.9
C#Cc1cccc(O)c1 + nitric acid, O[N+](=O)[O-] -> C#Cc1ccc([N+](=O)[O-])c(O)c1 + water, O  -138.3       -130.3       22.8
CSc1cccc(S)c1 + chlorine, ClCl -> CSc1cccc(S)c1Cl + hydrogen chloride, Cl               -114.2       -111.7       19.6
CSc1cccc(S)c1 + hydrogen peroxide, OO -> CS(=O)c1cccc(S)c1 + water, O                   -212.6       -206.4       36.2
CSc1cccc(S)c1 + nitric acid, O[N+](=O)[O-] -> CSc1cc(S)ccc1[N+](=O)[O-] + water, O      -104.1       -98.1        17.2
CSc1cccc(S)c1 + nitric acid, O[N+](=O)[O-] -> CSc1cccc(S)c1[N+](=O)[O-] + water, O      -101.1       -94.2        16.5
Fc1cccc(F)c1 + chlorine, ClCl -> Fc1ccc(Cl)c(F)c1 + hydrogen chloride, Cl               -108.1       -107.8       18.9
Fc1cccc(F)c1 + nitric acid, O[N+](=O)[O-] -> O=[N+]([O-])c1ccc(F)cc1F + water, O        -94.3        -90.6        15.9
Fc1cccc(F)c1 + nitric acid, O[N+](=O)[O-] -> O=[N+]([O-])c1c(F)cccc1F + water, O        -74.4        -69.8        12.2
Fc1cccc(F)c1 + chlorine, ClCl -> Fc1cc(F)cc(Cl)c1 + hydrogen chloride, Cl               -116.5       -114.6       20.1
N#Cc1cccc(N)c1 + water, O -> NC(=O)c1cccc(N)c1                                          -73.1        -25.6        4.5
N#Cc1cccc(N)c1 + chlorine, ClCl -> N#Cc1cc(N)ccc1Cl + hydrogen chloride, Cl             -112.3       -110.4       19.3
N#Cc1cccc(N)c1 + chlorine, ClCl -> N#Cc1ccc(Cl)c(N)c1 + hydrogen chloride, Cl           -124.8       -122.2       21.4
N#Cc1cccc(N)c1 + nitric acid, O[N+](=O)[O-] -> N#Cc1cc(N)ccc1[N+](=O)[O-] + water, O    -106.0       -99.8        17.5
N#Cc1cccc(O)c1 + nitric acid, O[N+](=O)[O-] -> N#Cc1cc(O)cc([N+](=O)[O-])c1 + water, O  -115.1       -109.5       19.2
N#Cc1cccc(O)c1 + chlorine, ClCl -> N#Cc1cc(O)cc(Cl)c1 + hydrogen chloride, Cl           -116.8       -115.0       20.1
N#Cc1cccc(O)c1 + chlorine, ClCl -> N#Cc1cc(O)ccc1Cl + hydrogen chloride, Cl             -111.3       -109.4       19.2
N#Cc1cccc(O)c1 + methane, C -> hydrogen cyanide, C#N + Cc1cccc(O)c1                     36.3         31.7         -5.5
Nc1cccc(C=O)c1 + methane, C -> formaldehyde, C=O + Cc1cccc(N)c1                         55.0         46.7         -8.2
Nc1cccc(C=O)c1 + nitric acid, O[N+](=O)[O-] -> Nc1cc(C=O)cc([N+](=O)[O-])c1 + water, O  -120.7       -115.2       20.2
Nc1cccc(C=O)c1 + hydrogen cyanide, C#N -> N#CC(O)c1cccc(N)c1                            -33.9        10.5         -1.8
Nc1cccc(C=O)c1 + methanol, CO -> COC(O)c1cccc(N)c1                                      -31.9        20.8         -3.6